# Bonds broken and formed (computed, gas phase, 298.15 K, bond dissociation enthalpies in kJ/mol, ±1.9 kJ/mol)

CC(F)C1CC1 + chlorine, ClCl → chloromethane, CCl + FC(Cl)C1CC1
Broken: C-C in CC(F)C1CC1 380, Cl-Cl in chlorine, ClCl 242
Formed: C-Cl in chloromethane, CCl 350, C-Cl in FC(Cl)C1CC1 352
ΔH = 622 - 702 = -80 kJ/mol